Computed reaction enthalpies from bond strengths (gas phase, 298.15 K, bond dissociation enthalpies in kJ/mol, machine-learned potential, ±2 kJ/mol)

c1ccc(CC2CCCCN2)cc1 + Br (hydrogen bromide) → BrCc1ccccc1 + C1CCNCC1 (piperidine)
Broken: C-C in c1ccc(CC2CCCCN2)cc1 297, Br-H in Br (hydrogen bromide) 365
Formed: C-Br in BrCc1ccccc1 245, C-H in C1CCNCC1 (piperidine) 384
ΔH = 662 - 629 = 33 kJ/mol